Bond dissociation enthalpies (calculated, gas phase, 298.15 K, machine-learned potential, ±0.5 kcal/mol)

O=[N+]([O-])c1cnc(Cl)cn1:

bond: radicals formed, bond dissociation enthalpy (kcal/mol)
C-N: O=[N+][O-] + Clc1cn[c]cn1, 64.5
C-Cl: O=[N+]([O-])c1cn[c]cn1 + [Cl] (chlorine atom), 92.7
C-H: O=[N+]([O-])c1cnc(Cl)[c]n1 + [H] (hydrogen atom), 110.3
C-H: O=[N+]([O-])c1[c]nc(Cl)cn1 + [H] (hydrogen atom), 110.5

COC(=O)OCc1ccc(C(F)(F)F)cc1:

C-O: COC([O])=O + [CH2]c1ccc(C(F)(F)F)cc1, 76.6
C-H: COC(=O)O[CH]c1ccc(C(F)(F)F)cc1 + [H] (hydrogen atom), 86.1
C-O: [CH3] (methyl radical) + [O]C(=O)OCc1ccc(C(F)(F)F)cc1, 88.6
C-H: [CH2]OC(=O)OCc1ccc(C(F)(F)F)cc1 + [H] (hydrogen atom), 100.0
C-O: CO[C]=O + [O]Cc1ccc(C(F)(F)F)cc1, 102.3
C-C: [CH2]OC(=O)OC + FC(F)(F)c1cc[c]cc1, 102.5
C-O: C[O] (methoxy radical) + O=[C]OCc1ccc(C(F)(F)F)cc1, 102.8
C-C: COC(=O)OCc1cc[c]cc1 + F[C](F)F, 110.4
C-H: COC(=O)OCc1[c]cc(C(F)(F)F)cc1 + [H] (hydrogen atom), 113.6
C-H: COC(=O)OCc1c[c]c(C(F)(F)F)cc1 + [H] (hydrogen atom), 114.2
C-F: COC(=O)OCc1ccc([C](F)F)cc1 + [F] (fluorine atom), 118.9

COc1ccc(O)nc1:

C-O: [CH3] (methyl radical) + [O]c1ccc(O)nc1, 61.8
O-H: COc1ccc([O])nc1 + [H] (hydrogen atom), 91.1
C-H: [CH2]Oc1ccc(O)nc1 + [H] (hydrogen atom), 97.7
C-O: C[O] (methoxy radical) + Oc1cc[c]cn1, 101.4
C-H: COc1[c]nc(O)cc1 + [H] (hydrogen atom), 107.5
C-H: COc1[c]cc(O)nc1 + [H] (hydrogen atom), 113.0
C-O: COc1cc[c]nc1 + [OH] (hydroxyl radical), 114.2
C-H: COc1c[c]c(O)nc1 + [H] (hydrogen atom), 114.4

CCCC(=O)C=CCC#N:

C-H: CCCC(=O)C=C[CH]C#N + [H] (hydrogen atom), 79.9
C-C: [CH2]C (ethyl radical) + [CH2]C(=O)C=CCC#N, 82.9
C-C: [CH2]CC + N#CCC=C[C]=O, 84.9
C-C: [CH3] (methyl radical) + [CH2]CC(=O)C=CCC#N, 89.4
C-H: CC[CH]C(=O)C=CCC#N + [H] (hydrogen atom), 91.0
C-C: [CH]=CC(=O)CCC + [CH2]C#N, 93.8
C-C: CCC[C]=O + [CH]=CCC#N, 97.1
C-H: C[CH]CC(=O)C=CCC#N + [H] (hydrogen atom), 98.8
C-H: [CH2]CCC(=O)C=CCC#N + [H] (hydrogen atom), 101.5
C-C: [CH2]C=CC(=O)CCC + [C]#N, 102.6
C-H: CCCC(=O)C=[C]CC#N + [H] (hydrogen atom), 110.5
C-H: CCCC(=O)[C]=CCC#N + [H] (hydrogen atom), 111.2

Nc1nc(Cc2ccccc2)co1:

C-H: Nc1nc([CH]c2ccccc2)co1 + [H] (hydrogen atom), 81.0
N-H: [NH]c1nc(Cc2ccccc2)co1 + [H] (hydrogen atom), 87.9
C-C: [CH2]c1coc(N)n1 + [c]1ccccc1 (phenyl radical), 91.0
C-C: Nc1n[c]co1 + [CH2]c1ccccc1 (benzyl radical), 99.1
C-H: Nc1nc(Cc2c[c]ccc2)co1 + [H] (hydrogen atom), 112.6
C-H: Nc1nc(Cc2[c]cccc2)co1 + [H] (hydrogen atom), 112.8
C-H: Nc1nc(Cc2cc[c]cc2)co1 + [H] (hydrogen atom), 112.9
C-N: [NH2] (amino radical) + [c]1nc(Cc2ccccc2)co1, 114.8
C-H: Nc1nc(Cc2ccccc2)[c]o1 + [H] (hydrogen atom), 122.5

C=CCCC(N)=S:

C-C: [CH2]C=C (allyl radical) + [CH2]C(N)=S, 65.6
C-H: C=C[CH]CC(N)=S + [H] (hydrogen atom), 84.9
C-C: [CH2]CC=C + N[C]=S, 85.4
C-H: C=CC[CH]C(N)=S + [H] (hydrogen atom), 88.7
N-H: C=CCCC([NH])=S + [H] (hydrogen atom), 95.7
C-N: C=CCC[C]=S + [NH2] (amino radical), 98.8
C-C: [CH]=C (vinyl radical) + [CH2]CC(N)=S, 100.8
C-H: C=[C]CCC(N)=S + [H] (hydrogen atom), 107.6
C-H: [CH]=CCCC(N)=S + [H] (hydrogen atom), 111.5

CCC1CCCC(N(C)C)O1:

C-N: CCC1CCCC([N]C)O1 + [CH3] (methyl radical), 80.9
C-N: CCC1CCC[CH]O1 + C[N]C, 81.2
C-C: [CH2]C (ethyl radical) + CN(C)C1CCC[CH]O1, 87.7
C-C: [CH3] (methyl radical) + [CH2]C1CCCC(N(C)C)O1, 91.0
C-H: CCC1CCC[C](N(C)C)O1 + [H] (hydrogen atom), 93.1
C-H: [CH2]N(C)C1CCCC(CC)O1 + [H] (hydrogen atom), 93.6
C-H: CC[C]1CCCC(N(C)C)O1 + [H] (hydrogen atom), 95.0
C-H: CCC1C[CH]CC(N(C)C)O1 + [H] (hydrogen atom), 99.0
C-H: CCC1CC[CH]C(N(C)C)O1 + [H] (hydrogen atom), 99.8
C-H: C[CH]C1CCCC(N(C)C)O1 + [H] (hydrogen atom), 100.0
C-H: CCC1[CH]CCC(N(C)C)O1 + [H] (hydrogen atom), 100.6
C-H: [CH2]CC1CCCC(N(C)C)O1 + [H] (hydrogen atom), 101.5

CC(C)c1nc(Br)co1:

C-C: [CH3] (methyl radical) + C[CH]c1nc(Br)co1, 75.8
C-H: C[C](C)c1nc(Br)co1 + [H] (hydrogen atom), 83.7
C-Br: CC(C)c1n[c]co1 + [Br] (bromine atom), 85.2
C-H: [CH2]C(C)c1nc(Br)co1 + [H] (hydrogen atom), 102.8
C-C: C[CH]C (isopropyl radical) + Brc1co[c]n1, 112.1
C-H: CC(C)c1nc(Br)[c]o1 + [H] (hydrogen atom), 122.7